## Calculated reaction enthalpies from bond strengths (isolated molecules, 298.15 K, bond dissociation enthalpies in kcal/mol, ±0.5 kcal/mol)

COP(=O)(CBr)OC + CCl (chloromethane) → COP(C)(=O)OC + ClCBr
Broken: P-C in COP(=O)(CBr)OC 88.2, C-Cl in CCl (chloromethane) 83.6
Formed: P-C in COP(C)(=O)OC 93.5, C-Cl in ClCBr 79.5
ΔH = 171.8 - 173.0 = -1.2 kcal/mol